Bonds broken and formed (calculated, gas phase, 298.15 K, bond dissociation enthalpies in kcal/mol, from a machine-learned potential, ±0.6 kcal/mol)

CC(=O)OCCc1ccc(C#N)cc1 + C (methane) -> CC(C)=O (acetone) + N#Cc1ccc(CCO)cc1: ΔH 15.0 kcal/mol
  broken: C-O in CC(=O)OCCc1ccc(C#N)cc1 100.2, C-H in C (methane) 104.7
  formed: C-C in CC(C)=O (acetone) 84.2, O-H in N#Cc1ccc(CCO)cc1 105.7